# Reaction energies, computed (isolated molecules, 298.15 K, ±0.03 eV)

{"reaction": "CSc1nccc(S)n1 + ClCl (chlorine) ⇌ CSc1nc(S)cc(Cl)n1 + Cl (hydrogen chloride)", "reaction_enthalpy_ev": -1.331}
{"reaction": "CSc1nccc(S)n1 + OO (hydrogen peroxide) ⇌ CS(=O)c1nccc(S)n1 + O (water)", "reaction_enthalpy_ev": -1.881}
{"reaction": "CSc1nccc(S)n1 + O[N+](=O)[O-] (nitric acid) ⇌ CSc1nc(S)cc([N+](=O)[O-])n1 + O (water)", "reaction_enthalpy_ev": -1.168}
{"reaction": "CSc1nccc(S)n1 + ClCl (chlorine) ⇌ Sc1ccnc(SCCl)n1 + Cl (hydrogen chloride)", "reaction_enthalpy_ev": -1.115}